Calculated reaction enthalpies from bond strengths (isolated molecules, 298.15 K, bond dissociation enthalpies in kJ/mol, machine-learned potential, ±3 kJ/mol):

CC(CB(O)O)n1ncc(P(C)COc2cncn2C(F)(F)F)n1 + F (hydrogen fluoride) -> CF (fluoromethane) + CP(COc1cncn1C(F)(F)F)c1cnn(CCB(O)O)n1; broken C-C in CC(CB(O)O)n1ncc(P(C)COc2cncn2C(F)(F)F)n1 351.3, F-H in F (hydrogen fluoride) 570.3; formed C-F in CF (fluoromethane) 461.5, C-H in CP(COc1cncn1C(F)(F)F)c1cnn(CCB(O)O)n1 367.7; ΔH 921.6 - 829.2 = 92.4 kJ/mol